# Computed bond dissociation enthalpy by substituent (gas phase, 298.15 K, from a machine-learned potential, ±0.02 eV)

substituent: molecule | product | bond dissociation enthalpy (eV)
hydroxymethyl: OCCCCc1ccncc1 | [CH2]CO + [CH2]Cc1ccncc1 | 3.909
cyclobutyl: c1cc(CCCC2CCC2)ccn1 | [CH2]Cc1ccncc1 + [CH2]C1CCC1 | 3.866
H: CCCc1ccncc1 | [CH3] + [CH2]Cc1ccncc1 | 3.912
hydroxy: OCCCc1ccncc1 | [CH2]O + [CH2]Cc1ccncc1 | 3.803
bromo: BrCCCc1ccncc1 | [CH2]Br + [CH2]Cc1ccncc1 | 3.956
methyl: CCCCc1ccncc1 | [CH2]C + [CH2]Cc1ccncc1 | 3.872
2-hydroxyethyl: OCCCCCc1ccncc1 | [CH2]CCO + [CH2]Cc1ccncc1 | 3.899

acetyl: CC(=O)c1cccc(CCC=O)c1 | CC(=O)c1c[c]ccc1 + [CH2]CC=O | 4.476
hydroxy: O=CCCc1cccc(O)c1 | [CH2]CC=O + Oc1c[c]ccc1 | 4.468
chloro: O=CCCc1cccc(Cl)c1 | [CH2]CC=O + Clc1c[c]ccc1 | 4.463
methoxy: COc1cccc(CCC=O)c1 | COc1c[c]ccc1 + [CH2]CC=O | 4.459
amino: Nc1cccc(CCC=O)c1 | Nc1c[c]ccc1 + [CH2]CC=O | 4.446
methyl: Cc1cccc(CCC=O)c1 | Cc1c[c]ccc1 + [CH2]CC=O | 4.444
cyano: N#Cc1cccc(CCC=O)c1 | N#Cc1c[c]ccc1 + [CH2]CC=O | 4.498
acetamido: CC(=O)Nc1cccc(CCC=O)c1 | CC(=O)Nc1c[c]ccc1 + [CH2]CC=O | 4.477
mercapto: O=CCCc1cccc(S)c1 | [CH2]CC=O + Sc1c[c]ccc1 | 4.461
dimethylamino: CN(C)c1cccc(CCC=O)c1 | CN(C)c1c[c]ccc1 + [CH2]CC=O | 4.446
acetoxy: CC(=O)Oc1cccc(CCC=O)c1 | CC(=O)Oc1c[c]ccc1 + [CH2]CC=O | 4.481
benzyl: O=CCCc1cccc(Cc2ccccc2)c1 | [CH2]CC=O + [c]1cccc(Cc2ccccc2)c1 | 4.456
nitro: O=CCCc1cccc([N+](=O)[O-])c1 | [CH2]CC=O + O=[N+]([O-])c1c[c]ccc1 | 4.508
cyclopropyl: O=CCCc1cccc(C2CC2)c1 | [CH2]CC=O + [c]1cccc(C2CC2)c1 | 4.441
methylsulfonyl: CS(=O)(=O)c1cccc(CCC=O)c1 | CS(=O)(=O)c1c[c]ccc1 + [CH2]CC=O | 4.502
carboxy: O=CCCc1cccc(C(=O)O)c1 | [CH2]CC=O + O=C(O)c1c[c]ccc1 | 4.482
phenyl: O=CCCc1cccc(-c2ccccc2)c1 | [CH2]CC=O + [c]1cccc(-c2ccccc2)c1 | 4.465
vinyl: C=Cc1cccc(CCC=O)c1 | C=Cc1c[c]ccc1 + [CH2]CC=O | 4.455
ethyl: CCc1cccc(CCC=O)c1 | CCc1c[c]ccc1 + [CH2]CC=O | 4.446
methoxycarbonyl: COC(=O)c1cccc(CCC=O)c1 | COC(=O)c1c[c]ccc1 + [CH2]CC=O | 4.477
fluoro: O=CCCc1cccc(F)c1 | [CH2]CC=O + Fc1c[c]ccc1 | 4.459
tert-butyl: CC(C)(C)c1cccc(CCC=O)c1 | CC(C)(C)c1c[c]ccc1 + [CH2]CC=O | 4.453
carbamoyl: NC(=O)c1cccc(CCC=O)c1 | NC(=O)c1c[c]ccc1 + [CH2]CC=O | 4.506
trifluoromethyl: O=CCCc1cccc(C(F)(F)F)c1 | [CH2]CC=O + FC(F)(F)c1c[c]ccc1 | 4.490
hydroxymethyl: O=CCCc1cccc(CO)c1 | [CH2]CC=O + OCc1c[c]ccc1 | 4.447
ethynyl: C#Cc1cccc(CCC=O)c1 | C#Cc1c[c]ccc1 + [CH2]CC=O | 4.465
isopropyl: CC(C)c1cccc(CCC=O)c1 | CC(C)c1c[c]ccc1 + [CH2]CC=O | 4.449
bromo: O=CCCc1cccc(Br)c1 | [CH2]CC=O + Brc1c[c]ccc1 | 4.463
formyl: O=CCCc1cccc(C=O)c1 | [CH2]CC=O + O=Cc1c[c]ccc1 | 4.479
methylthio: CSc1cccc(CCC=O)c1 | CSc1c[c]ccc1 + [CH2]CC=O | 4.467
H: O=CCCc1ccccc1 | [CH2]CC=O + [c]1ccccc1 | 4.446
aminomethyl: NCc1cccc(CCC=O)c1 | NCc1c[c]ccc1 + [CH2]CC=O | 4.443